## Conformers of Clc1ccc(C[SiH2]c2cccs2)cc1, calculated (gas phase, atoms numbered as in the SMILES, hydrogens last, machine-learned potential, ±0.4 kJ/mol)

| conformer | shape | ΔE (kJ/mol) |
| --- | --- | --- |
| 1 | C4-C5-C6-Si7 -85°; C5-C6-Si7-C8 56°; C6-Si7-C8-C9 -93° | 0.0 |
| 2 | C4-C5-C6-Si7 95°; C5-C6-Si7-C8 -52°; C6-Si7-C8-C9 -89° | 0.7 |
| 3 | C4-C5-C6-Si7 -89°; C5-C6-Si7-C8 -178°; C6-Si7-C8-C9 -103° | 4.7 |